Calculated heats of reaction (gas phase, 298.15 K, ±0.6 kcal/mol)

reaction: type; heat of reaction (kcal/mol); ΔG (kcal/mol)
- C=CC1CC(C)OC1=O + Cl (hydrogen chloride) -> CC1CC(C(C)Cl)C(=O)O1: addition of hydrogen chloride to the C=C bond; -17.8; -7.1
- C=C=CCC(=C)C + ClCl (chlorine) -> C=C=CC(Cl)C(=C)C + Cl (hydrogen chloride): chlorination of a saturated carbon; -29.1; -28.5
- CC(=O)C=CC(F)F + CN (methylamine) -> CN=C(C)C=CC(F)F + O (water): imine formation with methylamine; -0.7; 0.8
- O=[N+]([O-])C=CC1CCC1 + C=CC=C (1,3-butadiene) -> O=[N+]([O-])C1CC=CCC1C1CCC1: Diels-Alder reaction with 1,3-butadiene; -42.5; -27.3
- C=CCCC(C)C + Br (hydrogen bromide) -> CC(C)CCC(C)Br: addition of hydrogen bromide to the C=C bond; -19.9; -8.7
- CC(=O)C=CC(C)C + Cl (hydrogen chloride) -> CC(=O)C(Cl)CC(C)C: addition of hydrogen chloride to the C=C bond; -11.2; -0.2